## Conformers (calculated, gas phase, atoms numbered as in the SMILES, hydrogens last, ±0.004 eV)

### CC(=O)[C@@H](c1ccccc1)c1cccs1

conformer  shape                                                    ΔE (eV)
1          C1-C2-C4-C5 82°; C2-C4-C5-C6 62°; C2-C4-C11-C12 150°     0.000
2          C1-C2-C4-C5 81°; C2-C4-C5-C6 46°; C2-C4-C11-C12 113°     0.015
3          C1-C2-C4-C5 -77°; C2-C4-C5-C6 -13°; C2-C4-C11-C12 84°    0.033
4          C1-C2-C4-C5 -66°; C2-C4-C5-C6 -31°; C2-C4-C11-C12 106°   0.038
5          C1-C2-C4-C5 158°; C2-C4-C5-C6 -120°; C2-C4-C11-C12 125°  0.041

### CC(=O)C[C@@H](Br)c1ccccc1

conformer  shape                                                   ΔE (eV)
1          C1-C2-C4-C5 124°; C2-C4-C5-Br6 173°; C4-C5-C7-C8 -62°   0.000
2          C1-C2-C4-C5 -145°; C2-C4-C5-Br6 69°; C4-C5-C7-C8 128°   0.003
3          C1-C2-C4-C5 -47°; C2-C4-C5-Br6 -179°; C4-C5-C7-C8 146°  0.047
4          C1-C2-C4-C5 44°; C2-C4-C5-Br6 59°; C4-C5-C7-C8 -57°     0.050
5          C1-C2-C4-C5 -99°; C2-C4-C5-Br6 -74°; C4-C5-C7-C8 93°    0.150

### CC(=O)C[C@@H](F)c1ccccc1

conformer  shape                                                 ΔE (eV)
1          C1-C2-C4-C5 160°; C2-C4-C5-F6 166°; C4-C5-C7-C8 -81°  0.000
2          C1-C2-C4-C5 155°; C2-C4-C5-F6 167°; C4-C5-C7-C8 96°   0.001
3          C1-C2-C4-C5 -112°; C2-C4-C5-F6 63°; C4-C5-C7-C8 81°   0.018
4          C1-C2-C4-C5 39°; C2-C4-C5-F6 55°; C4-C5-C7-C8 85°     0.060
5          C1-C2-C4-C5 49°; C2-C4-C5-F6 -76°; C4-C5-C7-C8 -143°  0.069

### CC(=O)C[C@@H](c1ccccc1)C(C)(C)C

conformer  shape                                                                     ΔE (eV)
1          C1-C2-C4-C5 -123°; C2-C4-C5-C6 63°; C4-C5-C6-C7 51°; C4-C5-C12-C13 -61°   0.000
2          C1-C2-C4-C5 50°; C2-C4-C5-C6 50°; C4-C5-C6-C7 41°; C4-C5-C12-C13 -67°     0.002
3          C1-C2-C4-C5 163°; C2-C4-C5-C6 142°; C4-C5-C6-C7 -136°; C4-C5-C12-C13 52°  0.017